Conformers of FC(F)[C@@H]1CCN[C@@H]2CC[C@@H](OC(F)(F)F)[C@H]21, calculated (isolated molecules, atoms numbered as in the SMILES, hydrogens last, ±0.1 kcal/mol)

conformer: shape, ΔE (kcal/mol)
- 1: F1-C2-C4-C5 63°; C10-C11-O12-C13 -95°; C11-O12-C13-F14 175°; C2 on C4 equatorial; C9 on C8 equatorial; C11 on C17 equatorial, 0.00
- 2: F1-C2-C4-C5 -177°; C10-C11-O12-C13 -91°; C11-O12-C13-F14 61°; C2 on C4 equatorial; C9 on C8 equatorial; C11 on C17 equatorial, 0.68
- 3: F1-C2-C4-C5 -61°; C10-C11-O12-C13 -92°; C11-O12-C13-F14 60°; C2 on C4 equatorial; C9 on C8 equatorial; C11 on C17 equatorial, 1.98
- 4: F1-C2-C4-C5 62°; C10-C11-O12-C13 32°; C11-O12-C13-F14 45°; C2 on C4 equatorial; C9 on C8 equatorial; C11 on C17 equatorial, 5.36